Enthalpies of isomers, calculated (gas phase, 298.15 K):

**C10H10N2O3S (±0.7 kcal/mol)**

{"isomer": "C[S@@](=O)C[C@@H](C#N)c1ccc([N+](=O)[O-])cc1", "relative_enthalpy_kcal_per_mol": 76.2}
{"isomer": "CS/C=N/C(=O)Cc1ccc([N+](=O)[O-])cc1", "relative_enthalpy_kcal_per_mol": 58.4}
{"isomer": "CS(=O)(=O)C[C@@H](N=O)c1ccc(C#N)cc1", "relative_enthalpy_kcal_per_mol": 56.5}
{"isomer": "C[S@@](=O)N[C@H](C(=O)O)c1ccc(C#N)cc1", "relative_enthalpy_kcal_per_mol": 0.5}
{"isomer": "C[S@@](=O)[C@H](Nc1ccc(C#N)cc1)C(=O)O", "relative_enthalpy_kcal_per_mol": 0.0}

**C14H14N2O2S (±0.3 kcal/mol)**

{"isomer": "O=C(c1cc2ccncc2o1)[C@@H]1CC[C@H]2SNC[C@@H]21", "relative_enthalpy_kcal_per_mol": 11.8}
{"isomer": "O=C(c1cc2ccncc2o1)[C@@H]1CC[C@@H]2SNC[C@H]21", "relative_enthalpy_kcal_per_mol": 11.6}
{"isomer": "O=C(c1cc2ccncc2o1)[C@@H]1CC[C@@H]2SNC[C@@H]21", "relative_enthalpy_kcal_per_mol": 0.9}
{"isomer": "O=C(c1cc2ccncc2o1)[C@@H]1CC[C@H]2SNC[C@H]21", "relative_enthalpy_kcal_per_mol": 0.0}

**C8H12N2O2 (±0.2 kcal/mol)**

{"isomer": "NC(=O)CC(=O)/N=C\\C1CCC1", "relative_enthalpy_kcal_per_mol": 0.6}
{"isomer": "NC(=O)CC(=O)/N=C/C1CCC1", "relative_enthalpy_kcal_per_mol": 0.0}

**C7H11ClOS (±0.5 kcal/mol)**

{"isomer": "C#CCCC[C@@H](Cl)[S@](C)=O", "relative_enthalpy_kcal_per_mol": 57.6}
{"isomer": "S=C(CCl)OCC1CCC1", "relative_enthalpy_kcal_per_mol": 31.7}
{"isomer": "C[S@@](=O)C1=CCC[C@@H]1CCl", "relative_enthalpy_kcal_per_mol": 28.5}
{"isomer": "O=C(CC1CCC1)SCCl", "relative_enthalpy_kcal_per_mol": 18.5}
{"isomer": "CS[C@@H]1CC[C@H](CCl)C1=O", "relative_enthalpy_kcal_per_mol": 0.0}

**C5H11NSi (±0.3 kcal/mol)**

{"isomer": "CN(C)C=C=C[SiH3]", "relative_enthalpy_kcal_per_mol": 44.1}
{"isomer": "C#CCC[C@@H](N)[SiH3]", "relative_enthalpy_kcal_per_mol": 41.4}
{"isomer": "CC#CC[C@@H](N)[SiH3]", "relative_enthalpy_kcal_per_mol": 36.9}
{"isomer": "NCCC=C=C[SiH3]", "relative_enthalpy_kcal_per_mol": 34.3}
{"isomer": "C=C(C)[C@@H]1C[N@@]1[SiH3]", "relative_enthalpy_kcal_per_mol": 22.5}
{"isomer": "C=C(C)/C=N/C[SiH3]", "relative_enthalpy_kcal_per_mol": 19.1}
{"isomer": "C=C(C)C(=N)C[SiH3]", "relative_enthalpy_kcal_per_mol": 11.8}
{"isomer": "N#CCCCC[SiH3]", "relative_enthalpy_kcal_per_mol": 0.0}

**C13H22N2O5S (±0.3 kcal/mol)**

{"isomer": "NS(=O)(=O)[C@@](O)(CCC[C@@H]1CCOCO1)Cn1cccc1", "relative_enthalpy_kcal_per_mol": 2.5}
{"isomer": "NS(=O)(=O)[C@@](O)(CCC[C@H]1CCOCO1)Cn1cccc1", "relative_enthalpy_kcal_per_mol": 0.0}

**C13H21N4O2P (±0.3 kcal/mol)**

{"isomer": "CP(C)N(C(=O)Nc1ccncn1)[C@@H]1CCCC[C@@H]1O", "relative_enthalpy_kcal_per_mol": 3.9}
{"isomer": "CP(C)N(C(=O)Nc1ccncn1)[C@@H]1CCCC[C@H]1O", "relative_enthalpy_kcal_per_mol": 0.0}

**C11H12N2 (±0.6 kcal/mol)**

{"isomer": "C#C/C(Cc1ccc(N)cc1)=N\\C", "relative_enthalpy_kcal_per_mol": 39.1}
{"isomer": "C=Cc1c[nH]c2cc(CN)ccc12", "relative_enthalpy_kcal_per_mol": 0.0}